Reaction energies (calculated, isolated molecules, 298.15 K, machine-learned potential, ±0.03 eV)

| reaction | heat of reaction (eV) | ΔG (eV) |
| --- | --- | --- |
| CN(C)COC(=O)C(O)C(=O)O + CO (methanol) → COC(=O)C(O)C(=O)OCN(C)C + O (water) | -0.153 | -0.121 |
| COC(=O)C(=O)C(=O)OCN(C)C + [H][H] (hydrogen) → COC(=O)C(O)C(=O)OCN(C)C | -1.245 | -0.827 |
| COC(=O)C(O)C(=O)OCN(C)CCl + Cl (hydrogen chloride) → COC(=O)C(O)C(=O)OCN(C)C + ClCl (chlorine) | 1.371 | 1.347 |
| CN(C)COC=O + COC(=O)C(C)O → COC(=O)C(O)C(=O)OCN(C)C + C (methane) | -0.213 | -0.087 |
| CN(C)CO + COC(=O)C(O)C(=O)O → COC(=O)C(O)C(=O)OCN(C)C + O (water) | -0.221 | -0.154 |
| COC(=O)C(O)C(=O)OC(Cl)N(C)C + Cl (hydrogen chloride) → COC(=O)C(O)C(=O)OCN(C)C + ClCl (chlorine) | 1.330 | 1.308 |
| CN(C)COC(=O)CO + COC(C)=O (methyl acetate) → COC(=O)C(O)C(=O)OCN(C)C + C (methane) | -0.042 | 0.119 |